**Interaction energies, computed (isolated molecules, molecules kept rigid in the shapes that they have in contact, zero with the same shapes far apart, ±0.1 kcal/mol)**

C=C=CCCF and ammonia (N), C···N

| distance (Å) | interaction energy (kcal/mol) |
| --- | --- |
| 2.94 | -1.3 |
| 3.14 | -3.0 |
| 3.34 | -3.4 |
| 3.54 | -3.2 |
| 3.74 | -2.8 |
| 4.04 | -2.1 |
| 4.34 | -1.6 |
| 4.84 | -1.0 |
| 5.34 | -0.6 |
| 6.34 | -0.3 |
| 7.34 | -0.2 |
| 9.34 | -0.1 |

CP(C)CO and chloroform (ClC(Cl)Cl), P···Cl

| distance (Å) | interaction energy (kcal/mol) |
| --- | --- |
| 3.36 | -3.6 |
| 3.56 | -5.8 |
| 3.76 | -6.3 |
| 3.96 | -6.0 |
| 4.16 | -5.4 |
| 4.46 | -4.2 |
| 4.76 | -3.1 |
| 5.26 | -1.9 |
| 5.76 | -1.1 |
| 6.76 | -0.4 |
| 7.76 | -0.2 |
| 9.76 | 0.0 |

hydrogen sulfide (S) and methyl formate (COC=O), S···O

| distance (Å) | interaction energy (kcal/mol) |
| --- | --- |
| 3.08 | -1.3 |
| 3.28 | -2.9 |
| 3.48 | -3.3 |
| 3.68 | -3.1 |
| 3.88 | -2.7 |
| 4.18 | -2.0 |
| 4.48 | -1.5 |
| 4.98 | -0.9 |
| 5.48 | -0.5 |
| 6.48 | -0.2 |
| 7.48 | -0.1 |
| 9.48 | 0.0 |

CC#CCP and methylamine (CN), P···N

| distance (Å) | interaction energy (kcal/mol) |
| --- | --- |
| 3.54 | -2.5 |
| 3.74 | -3.8 |
| 3.94 | -4.2 |
| 4.14 | -4.0 |
| 4.34 | -3.5 |
| 4.64 | -2.7 |
| 4.94 | -2.0 |
| 5.44 | -1.2 |
| 5.94 | -0.6 |
| 6.94 | -0.2 |
| 7.94 | -0.1 |
| 9.94 | 0.0 |